## Electron affinities of radicals (calculated, isolated molecules, 298.15 K, machine-learned potential, ±2 kJ/mol)

| radical | anion | electron affinity (kJ/mol) |
| --- | --- | --- |
| N#C[C]1CCCC2CCN(C(=O)N(C=O)CB(O)O)C12 | N#C[C-]1CCCC2CCN(C(=O)N(C=O)CB(O)O)C12 | 203 |
| N#CC1CCCC2CCN(C(=O)N(C=O)CB([O])O)C12 | N#CC1CCCC2CCN(C(=O)N(C=O)CB([O-])O)C12 | 349 |
| N#C[C]1CCCCCN1 | N#C[C-]1CCCCCN1 | 83 |
| N#CC1CCCCC[N]1 | N#CC1CCCCC[N-]1 | 144 |
| N#C[C]1CCCCN1C(F)(F)F | N#C[C-]1CCCCN1C(F)(F)F | 161 |
| N#C[C]1CCCNC1 | N#C[C-]1CCCNC1 | 138 |
| N#CC1CCC[N]C1 | N#CC1CCC[N-]C1 | 137 |
| N#C[C]1CCCNCC1 | N#C[C-]1CCCNCC1 | 122 |
| N#CC1CCC[N]CC1 | N#CC1CCC[N-]CC1 | 122 |
| N#C[C]1CCCOC1 | N#C[C-]1CCCOC1 | 152 |
| N#C[C]1CCCOCC1 | N#C[C-]1CCCOCC1 | 134 |
| N#C[C]1CCOCN1 | N#C[C-]1CCOCN1 | 126 |
| N#CC1CCOC[N]1 | N#CC1CCOC[N-]1 | 195 |